Distorted molecules, computed positions (Å) and forces (kcal/mol/Å, ±0.2). Atoms in the order of the SMILES, hydrogens last

**C=C[C@@H](CF)C[C@@H](C=C)OC(C)=O**

Energy above the relaxed shape: 11.6 kcal/mol

atom x y z Fx Fy Fz
C1 -2.446 -0.882 1.875 42.7 -22.4 -24.6
C2 -1.176 -1.197 1.464 -59.4 -31.7 3.1
C3 0.004 -0.377 1.716 15.2 28.9 2.7
C4 0.844 -1.030 2.784 49.7 -6.4 -48.3
F5 2.009 -0.245 3.047 -22.5 -16.1 -4.6
C6 0.803 -0.156 0.424 12.4 -18.2 9.5
C7 0.033 0.559 -0.642 -8.7 27.5 10.8
C8 -0.283 1.972 -0.263 5.1 29.3 9.1
C9 -1.528 2.453 -0.097 11.1 -5.9 -2.9
O10 0.828 0.663 -1.807 14.6 -21.6 -37.1
C11 0.806 -0.455 -2.624 35.1 54.3 -20.2
C12 1.699 -0.280 -3.885 -20.6 76.5 60.3
O13 0.166 -1.412 -2.383 -25.2 -40.0 9.5
H14 -2.657 0.040 2.367 -1.9 11.2 6.5
H15 -3.263 -1.549 1.649 -1.2 0.2 2.0
H16 -1.015 -2.184 0.947 -4.0 25.4 11.0
H17 -0.318 0.589 2.138 1.7 -3.1 -7.1
H18 1.177 -2.030 2.408 -0.8 16.7 12.0
H19 0.315 -1.122 3.669 -20.9 -4.3 41.0
H20 1.104 -1.139 0.003 -1.6 10.4 8.7
H21 1.705 0.417 0.651 -0.4 -2.5 -1.0
H22 -0.891 0.068 -0.867 -11.0 -12.0 -4.3
H23 0.595 2.660 -0.107 -21.0 -19.2 -3.6
H24 -2.393 1.808 -0.262 4.4 5.2 2.2
H25 -1.697 3.490 0.192 0.3 -8.4 -2.2
H26 1.633 -1.134 -4.440 0.9 -46.7 -33.5
H27 2.697 -0.029 -3.523 0.7 -6.6 -5.8
H28 1.339 0.631 -4.427 5.3 -20.4 6.8

**C=C/C=C(\CC=C)C(=O)P(C)C**

Energy above the relaxed shape: 166.5 kcal/mol

atom x y z Fx Fy Fz
C1 1.579 -3.837 0.589 79.5 376.6 34.8
C2 0.968 -2.841 -0.147 15.5 3.4 44.0
C3 1.032 -1.317 -0.067 -3.9 2.4 -11.3
C4 0.265 -0.413 -0.906 36.7 -129.8 74.2
C5 -0.922 -0.852 -1.704 138.7 25.7 -170.1
C6 -2.143 -0.655 -1.073 53.3 -78.8 10.4
C7 -2.964 0.217 -1.412 -154.1 39.6 94.6
C8 0.630 0.896 -0.672 -32.7 179.5 -57.0
O9 0.321 1.903 -1.490 13.8 -85.6 36.0
P10 1.455 1.641 0.747 28.3 -182.9 70.0
C11 0.092 1.097 2.227 -51.1 -142.3 -282.9
C12 1.347 3.247 0.631 -69.7 148.1 36.8
H13 1.474 -4.727 0.590 -35.4 -255.3 -6.6
H14 2.324 -3.254 1.302 -25.1 -51.2 -23.3
H15 0.221 -3.265 -0.700 -46.1 -6.1 -49.2
H16 1.746 -0.797 0.700 -22.6 -30.3 -39.0
H17 -0.621 -1.879 -2.317 -29.3 51.6 46.1
H18 -0.842 -0.034 -2.604 -7.2 -42.8 37.0
H19 -2.178 -1.399 -0.381 -38.2 -36.8 60.2
H20 -2.833 1.028 -1.960 22.3 68.2 -71.8
H21 -3.851 0.350 -0.699 19.9 -8.1 -30.1
H22 0.306 0.000 2.130 -19.3 28.4 21.2
H23 -0.818 1.498 1.757 -1.1 -16.6 11.5
H24 0.405 1.619 2.874 94.6 145.1 221.3
H25 1.899 3.734 -0.108 24.5 11.7 -25.5
H26 0.294 3.513 0.453 2.1 6.0 -7.1
H27 1.531 3.755 1.631 6.6 -19.7 -24.4

**COCCN(C)/C=C\C(N)=O**

Energy above the relaxed shape: 10.5 kcal/mol

atom x y z Fx Fy Fz
C1 -3.190 -1.481 0.686 42.9 -52.7 17.3
O2 -1.805 -1.358 1.024 -11.4 1.0 10.8
C3 -0.980 -1.173 -0.106 -10.5 -6.1 9.3
C4 0.438 -1.010 0.363 -2.1 13.3 -53.3
N5 0.714 0.221 1.020 -5.1 15.8 28.8
C6 0.320 0.279 2.470 79.7 -26.7 -48.5
C7 1.303 1.295 0.442 -17.6 -27.4 -2.9
C8 1.621 1.604 -0.852 23.1 39.3 29.2
C9 1.285 1.019 -2.116 -22.9 -17.8 -6.0
N10 1.856 1.623 -3.186 18.7 13.3 -14.5
O11 0.469 0.117 -2.293 -0.4 -3.8 -0.2
H12 -3.516 -0.630 0.197 -20.1 39.9 -22.5
H13 -3.691 -1.656 1.624 -8.0 3.0 3.1
H14 -3.310 -2.376 0.051 -4.2 8.6 1.6
H15 -1.093 -2.042 -0.759 5.3 -0.2 -4.9
H16 -1.276 -0.288 -0.632 -4.7 11.2 -12.3
H17 1.064 -1.073 -0.532 -1.2 0.0 6.1
H18 0.674 -1.806 0.987 11.7 -33.5 31.6
H19 -0.688 0.351 2.559 -66.8 3.6 9.0
H20 0.839 1.104 2.881 6.9 19.9 14.6
H21 0.711 -0.643 2.915 -7.9 5.0 3.2
H22 1.546 2.005 1.199 6.7 15.6 4.2
H23 2.152 2.585 -0.866 -8.9 -21.6 -7.5
H24 1.770 1.192 -4.091 -4.0 -2.8 5.4
H25 2.704 2.133 -3.026 0.7 3.0 -1.6

**O=CC[C@@H](CCl)CC(=O)O**

Energy above the relaxed shape: 31.2 kcal/mol

atom x y z Fx Fy Fz
O1 0.314 -3.030 0.218 -168.8 -127.5 64.3
C2 0.985 -2.186 -0.056 265.6 35.1 -93.2
C3 1.032 -0.769 -0.162 -43.0 54.7 12.6
C4 -0.326 -0.262 0.304 -5.5 23.6 0.0
C5 -0.561 -0.516 1.784 0.8 1.9 0.4
Cl6 0.619 0.357 2.819 -0.5 -0.6 -0.6
C7 -0.516 1.213 -0.024 -3.7 0.6 1.1
C8 -0.618 1.488 -1.498 -0.4 0.6 -0.7
O9 -0.645 0.664 -2.376 0.4 -0.2 1.0
O10 -0.693 2.810 -1.745 0.3 -0.6 0.4
H11 2.168 -2.643 -0.439 -43.6 29.3 13.6
H12 1.840 -0.332 0.433 -0.6 -9.2 0.6
H13 1.214 -0.471 -1.198 -0.3 -8.2 0.4
H14 -1.095 -0.836 -0.218 -0.2 0.6 -0.5
H15 -0.463 -1.568 2.022 -0.5 -0.5 1.3
H16 -1.543 -0.163 2.087 0.1 -0.5 -0.2
H17 -1.433 1.594 0.432 -0.2 1.1 -0.2
H18 0.292 1.820 0.384 0.2 -0.2 0.2
H19 -0.767 2.906 -2.703 -0.2 0.1 -0.3

**CC(=O)NC[C@@H](C)OO**

Energy above the relaxed shape: 64.8 kcal/mol

atom x y z Fx Fy Fz
C1 2.586 1.168 -0.758 -50.7 -14.3 -36.6
C2 1.584 -0.035 -0.511 68.9 140.8 61.9
O3 1.585 -0.983 -1.143 -0.7 -145.4 -121.6
N4 0.956 0.028 0.639 -91.5 138.5 123.9
C5 -0.212 -0.725 1.008 6.2 -134.6 29.8
C6 -1.630 -0.618 0.287 96.6 68.7 82.5
C7 -2.088 0.810 0.579 -69.8 -38.0 63.0
O8 -1.362 -0.567 -0.974 12.6 -8.8 -149.1
O9 -0.948 -1.887 -1.458 -136.6 -13.4 11.2
H10 2.127 1.688 -1.661 20.1 -13.4 20.0
H11 2.515 1.895 0.052 17.4 -6.3 -0.1
H12 3.548 0.703 -1.043 -9.8 16.9 11.1
H13 0.843 1.038 1.125 23.4 -66.5 -43.4
H14 -0.457 -0.840 2.109 22.7 23.6 -20.4
H15 0.265 -1.787 0.823 -38.7 29.9 2.5
H16 -2.266 -1.402 0.553 -26.5 -25.4 20.1
H17 -2.464 0.764 1.676 32.6 14.1 -28.7
H18 -1.433 1.626 0.320 3.6 -2.9 0.9
H19 -3.083 0.881 0.167 -2.3 15.5 -23.1
H20 -0.064 -1.823 -1.526 122.5 21.0 -4.0

**C#CCN(C(=C)C)C(=O)O**

Energy above the relaxed shape: 29.7 kcal/mol

atom x y z Fx Fy Fz
C1 2.009 -0.281 2.568 -10.0 -9.6 -13.6
C2 1.427 -0.757 1.630 -7.2 19.6 -6.9
C3 0.698 -1.214 0.439 34.4 -27.7 25.0
N4 -0.317 -0.449 -0.138 -58.2 50.3 32.3
C5 0.000 0.717 -0.867 -1.1 -11.8 -63.9
C6 1.227 1.195 -1.023 31.9 -69.5 91.9
C7 -1.017 1.116 -1.900 -78.6 20.1 -0.2
C8 -1.557 -0.376 0.557 119.0 -128.5 -2.9
O9 -2.422 0.340 0.345 -90.5 73.8 -1.6
O10 -1.601 -1.540 1.363 -67.4 49.1 7.0
H11 2.478 0.090 3.414 13.0 8.9 20.7
H12 0.370 -2.193 0.712 -15.3 -12.9 -4.3
H13 1.377 -1.358 -0.344 32.2 -6.8 -23.5
H14 1.490 1.875 -1.728 12.0 43.2 -41.6
H15 2.026 0.757 -0.333 -21.0 24.3 -26.2
H16 -1.821 1.777 -1.354 30.7 -27.0 -30.7
H17 -0.641 1.708 -2.758 6.2 -7.3 19.2
H18 -1.626 0.254 -2.389 27.8 26.8 27.3
H19 -2.546 -1.436 1.709 42.1 -14.9 -8.0